**Bond strengths (computed, gas phase, 298.15 K, ±1.9 kJ/mol)**

SCc1ccco1:

bond	radicals formed	bond dissociation enthalpy (kJ/mol)
C-S	[SH] (sulfanyl radical) + [CH2]c1ccco1	245
C-C	[CH2]S + [c]1ccco1	440
S-H	[S]Cc1ccco1 + [H] (hydrogen atom)	367
C-H	S[CH]c1ccco1 + [H] (hydrogen atom)	345
C-H	SCc1[c]cco1 + [H] (hydrogen atom)	502
C-H	SCc1c[c]co1 + [H] (hydrogen atom)	502
C-H	SCc1cc[c]o1 + [H] (hydrogen atom)	502

C=CCOCC=CC#N:

bond	radicals formed	bond dissociation enthalpy (kJ/mol)
C-C	[CH]=C (vinyl radical) + [CH2]OCC=CC#N	409
C-O	[CH2]C=C (allyl radical) + N#CC=CC[O]	300
C-O	C=CC[O] + [CH2]C=CC#N	288
C-C	[CH2]OCC=C + [CH]=CC#N	424
C-C	[CH]=CCOCC=C + [C]#N	559
C-H	[CH]=CCOCC=CC#N + [H] (hydrogen atom)	465
C-H	C=[C]COCC=CC#N + [H] (hydrogen atom)	457
C-H	C=C[CH]OCC=CC#N + [H] (hydrogen atom)	342
C-H	C=CCO[CH]C=CC#N + [H] (hydrogen atom)	322
C-H	C=CCOC[C]=CC#N + [H] (hydrogen atom)	467
C-H	C=CCOCC=[C]C#N + [H] (hydrogen atom)	448

NC(F)C(=O)OCF:

bond	radicals formed	bond dissociation enthalpy (kJ/mol)
C-N	[NH2] (amino radical) + O=C([CH]F)OCF	368
C-F	N[CH]C(=O)OCF + [F] (fluorine atom)	401
C-C	N[CH]F + O=[C]OCF	372
C-O	NC(F)[C]=O + [O]CF	394
C-O	NC(F)C([O])=O + [CH2]F	400
C-F	[CH2]OC(=O)C(N)F + [F] (fluorine atom)	479
N-H	[NH]C(F)C(=O)OCF + [H] (hydrogen atom)	445
C-H	N[C](F)C(=O)OCF + [H] (hydrogen atom)	363
C-H	NC(F)C(=O)O[CH]F + [H] (hydrogen atom)	425